## Electron affinities of radicals, computed (gas phase, 298.15 K, machine-learned potential, ±0.5 kcal/mol)

radical: anion | electron affinity (kcal/mol)
O=C(O)[CH]SCCc1ccccc1: O=C(O)[CH-]SCCc1ccccc1 | 44.9
O=C(O)[CH]SCCl: O=C(O)[CH-]SCCl | 52.5
O=C(O)[CH]CSCBr: O=C(O)[CH-]CSCBr | 53.0
O=C(O)[CH]CSCc1cccs1: O=C(O)[CH-]CSCc1cccs1 | 53.5
O=C(O)[CH]CSCCCO: O=C(O)[CH-]CSCCCO | 60.1
O=C(O)[CH]SCC(=O)O: O=C(O)[CH-]SCC(=O)O | 64.2
[O]C(=O)CSCCc1ccccc1: O=C([O-])CSCCc1ccccc1 | 84.6
[O]C(=O)CCSCc1cccs1: O=C([O-])CCSCc1cccs1 | 87.5
[O]C(=O)CCSCBr: O=C([O-])CCSCBr | 89.3
[O]C(=O)CSCCl: O=C([O-])CSCCl | 90.0
[O]C(=O)CCSCCCO: O=C([O-])CCSCCCO | 92.6
[O]C(=O)CSCC(=O)O: O=C([O-])CSCC(=O)O | 105.9